Calculated forces (±0.9 kJ/mol/Å), one bond to hydrogen stretched or pressed. Atoms in the order of the SMILES, hydrogens last

molecule	bond	relaxed length (Å)	length (Å)	force on H, away from its neighbour (kJ/mol/Å)	energy above the relaxed shape (kJ/mol)
O/N=C(/CF)Cc1ccco1	C6–H16	1.087	1.195	-259.3	15.5
C=C[C@@H]1N[C@@H]1CC(C)=O	C2–H12	1.084	1.409	-449.4	98.6